Geometry, computed (isolated molecules, Å, at the energy minimum)

C#Cc1ncccc1CC#N, C9H6N2

Rotational constants (GHz): 1.639, 1.004, 0.694

17
C#Cc1ncccc1CC#N
C 0.93 -2.76 -1.29
C 0.25 -1.87 -0.84
C -0.50 -0.77 -0.31
N -1.80 -0.98 -0.07
C -2.51 0.02 0.44
C -1.97 1.27 0.73
C -0.63 1.49 0.46
C 0.14 0.46 -0.06
C 1.60 0.64 -0.36
C 2.45 0.15 0.73
N 3.12 -0.23 1.59
H 1.52 -3.56 -1.67
H -3.55 -0.18 0.63
H -2.59 2.06 1.14
H -0.17 2.45 0.67
H 1.82 1.70 -0.51
H 1.88 0.11 -1.27

CS/C(CCCO)=N\O, C5H11NO2S

Rotational constants (GHz): 1.956, 0.944, 0.795

20
CS/C(CCCO)=N\O
C 0.99 -2.54 -0.94
S 1.76 -0.91 -0.84
C 0.90 -0.03 0.41
C 0.77 1.45 0.17
C -0.39 1.78 -0.77
C -1.70 1.14 -0.33
O -2.00 1.41 1.03
N 0.37 -0.47 1.50
O 0.55 -1.84 1.70
H 1.33 -3.19 -0.14
H 1.29 -2.92 -1.91
H -0.09 -2.44 -0.90
H 1.71 1.82 -0.25
H 0.62 1.93 1.13
H -0.16 1.45 -1.79
H -0.51 2.87 -0.79
H -1.66 0.06 -0.50
H -2.52 1.53 -0.91
H -1.42 0.86 1.56
H 0.14 -1.97 2.56

CC(=O)C[C@@H](O)Br, C4H7BrO2

Rotational constants (GHz): 2.563, 1.207, 0.984

14
CC(=O)C[C@@H](O)Br
C 0.03 1.23 -1.64
C 0.10 -0.03 -0.85
O 0.79 -0.97 -1.19
C -0.72 -0.10 0.42
C 0.05 -0.73 1.57
O 0.51 -1.99 1.32
Br 1.56 0.53 2.00
H 0.47 2.04 -1.05
H -1.01 1.50 -1.83
H 0.56 1.12 -2.58
H -1.08 0.88 0.71
H -1.59 -0.74 0.22
H -0.51 -0.73 2.49
H 0.83 -2.00 0.40

N#Cc1ccc(/C=C\C(F)F)cc1, C10H7F2N

Rotational constants (GHz): 1.962, 0.358, 0.324

20
N#Cc1ccc(/C=C\C(F)F)cc1
N -2.76 3.03 -2.96
C -2.25 2.26 -2.27
C -1.60 1.30 -1.42
C -1.83 -0.06 -1.61
C -1.20 -0.98 -0.78
C -0.34 -0.56 0.23
C 0.31 -1.58 1.08
C 1.56 -1.55 1.55
C 2.57 -0.50 1.25
F 2.62 0.42 2.26
F 3.80 -1.07 1.17
C -0.14 0.81 0.42
C -0.76 1.73 -0.40
H -2.49 -0.39 -2.40
H -1.38 -2.04 -0.93
H -0.30 -2.45 1.31
H 1.92 -2.36 2.18
H 2.38 0.04 0.32
H 0.48 1.15 1.24
H -0.61 2.79 -0.24